Computed reaction enthalpies from bond strengths (isolated molecules, 298.15 K, bond dissociation enthalpies in kJ/mol, ±2 kJ/mol)

C=CCOC=CC + O → CC=CO + C=CCO
Broken: C-O in C=CCOC=CC 418.6, O-H in O 496.4
Formed: C-O in CC=CO 455.1, O-H in C=CCO 442.0
ΔH = 915.0 - 897.1 = 17.9 kJ/mol

C=CCOC=CCC + CCl → C=CCOC=CCCC + Cl
Broken: C-H in C=CCOC=CCC 424.7, C-Cl in CCl 349.7
Formed: C-C in C=CCOC=CCCC 374.6, H-Cl in Cl 431.1
ΔH = 774.4 - 805.7 = -31.3 kJ/mol